Conformers, calculated (gas phase, atoms numbered as in the SMILES, hydrogens last, machine-learned potential, ±0.004 eV):

**C=CC[C@H]1C[C@H]1C=C**

conformer: shape | energy above the lowest (eV)
- 1: C1-C2-C3-C4 -120°; C2-C3-C4-C5 -149°; C5-C6-C7-C8 -149° | 0.000
- 2: C1-C2-C3-C4 7°; C2-C3-C4-C5 -153°; C5-C6-C7-C8 -145° | 0.010
- 3: C1-C2-C3-C4 -119°; C2-C3-C4-C5 -154°; C5-C6-C7-C8 -14° | 0.026
- 4: C1-C2-C3-C4 122°; C2-C3-C4-C5 -156°; C5-C6-C7-C8 -146° | 0.032
- 5: C1-C2-C3-C4 -119°; C2-C3-C4-C5 81°; C5-C6-C7-C8 -18° | 0.049

**C=CC[C@H]1C[C@@H]1C=C**

- 1: C1-C2-C3-C4 6°; C2-C3-C4-C5 -150°; C5-C6-C7-C8 149° | 0.000
- 2: C1-C2-C3-C4 -119°; C2-C3-C4-C5 -155°; C5-C6-C7-C8 -91° | 0.066